Distorted molecules: calculated positions (Å), relaxed positions (Å), forces (eV/Å, ±0.009) and work on the way back, half of force times distance (eV); atoms in the order of the SMILES, hydrogens last

C/C(C=O)=C/c1ccco1

atom,x (Å),y (Å),z (Å),x0 (Å),y0 (Å),z0 (Å),Fx (eV/Å),Fy (eV/Å),Fz (eV/Å),work (eV)
C1,-0.080,2.979,0.477,-0.023,2.921,0.463,2.338,-1.933,-4.649,0.155
C2,-0.212,1.554,0.504,-0.345,1.460,0.384,-1.415,-9.199,-3.903,0.761
C3,-1.764,1.023,0.778,-1.661,1.069,0.924,10.596,-7.918,-3.083,0.139
O4,-2.263,1.827,1.325,-2.419,1.888,1.409,-9.259,9.556,6.192,1.274
C5,0.632,0.504,-0.129,0.529,0.582,-0.158,-3.258,6.497,2.715,0.382
C6,0.505,-0.864,-0.372,0.464,-0.845,-0.346,-3.941,9.490,3.138,0.212
C7,1.312,-1.558,-0.913,1.393,-1.675,-0.909,9.283,-10.438,-5.311,0.976
C8,0.891,-3.034,-0.761,0.853,-2.993,-0.854,1.246,3.391,-1.186,0.101
C9,-0.272,-2.785,-0.214,-0.361,-2.872,-0.263,-5.922,-3.967,0.760,0.417
O10,-0.553,-1.436,-0.048,-0.618,-1.575,0.053,-5.374,-4.992,2.782,0.662
H11,-0.077,3.273,1.400,-0.062,3.265,1.496,-0.422,2.507,5.188,0.236
H12,-0.844,3.383,-0.160,-0.762,3.505,-0.085,-0.019,0.617,-0.102,0.033
H13,0.959,3.027,0.109,0.964,3.125,0.055,-0.393,1.181,-0.275,0.064
H14,-1.920,-0.085,0.964,-1.938,0.011,0.873,-0.467,0.659,-1.134,0.087
H15,1.468,0.984,-0.469,1.465,0.986,-0.527,2.636,0.452,-0.945,0.024
H16,2.208,-1.303,-1.360,2.343,-1.369,-1.308,1.558,0.676,-0.464,0.071
H17,1.293,-3.944,-1.169,1.305,-3.905,-1.202,0.089,0.138,0.222,0.000
H18,-1.203,-3.661,-0.096,-1.131,-3.576,-0.007,2.725,3.282,0.053,0.240

Sum of the work: 5.833 eV. Energy above the relaxed shape: 5.838 eV

CN(/C=C/[C@H]1CO1)CCl

atom,x (Å),y (Å),z (Å),x0 (Å),y0 (Å),z0 (Å),Fx (eV/Å),Fy (eV/Å),Fz (eV/Å),work (eV)
C1,0.587,-2.026,-0.578,0.587,-2.026,-0.578,0.051,-0.006,-0.019,0.000
N2,-0.676,-1.421,-0.214,-0.676,-1.421,-0.214,0.164,0.042,-0.097,0.000
C3,-0.701,-0.042,-0.042,-0.701,-0.042,-0.042,-2.952,-1.308,0.924,0.000
C4,0.204,0.841,-0.270,0.300,0.807,-0.306,6.163,-0.755,-2.208,0.348
C5,0.132,2.258,-0.144,0.132,2.258,-0.144,-1.014,1.361,0.460,0.000
C6,1.281,3.144,0.033,1.281,3.144,0.033,0.042,-0.114,-0.015,0.000
O7,0.608,3.081,-1.225,0.608,3.081,-1.225,0.035,-0.159,-0.005,0.000
C8,-1.513,-2.174,0.625,-1.513,-2.174,0.625,0.016,0.083,0.039,0.000
Cl9,-0.883,-2.337,2.350,-0.883,-2.337,2.350,0.001,-0.004,-0.006,0.000
H10,0.939,-1.593,-1.511,0.939,-1.593,-1.511,0.013,-0.009,0.011,0.000
H11,1.346,-1.875,0.196,1.346,-1.875,0.196,0.005,-0.015,-0.005,0.000
H12,0.438,-3.094,-0.722,0.438,-3.094,-0.722,-0.006,0.016,0.006,0.000
H13,-1.648,0.335,0.325,-1.648,0.335,0.325,-0.276,-0.224,0.073,0.000
H14,1.260,0.464,-0.666,1.260,0.464,-0.666,-2.203,0.790,0.824,0.000
H15,-0.822,2.582,0.259,-0.822,2.582,0.259,-0.033,0.342,0.043,0.000
H16,1.164,4.076,0.572,1.164,4.076,0.572,-0.019,-0.031,0.010,0.000
H17,2.275,2.711,0.041,2.275,2.711,0.041,0.003,0.000,-0.012,0.000
H18,-1.602,-3.194,0.274,-1.602,-3.194,0.274,0.003,-0.014,-0.023,0.000
H19,-2.483,-1.704,0.731,-2.483,-1.704,0.731,0.006,0.002,-0.003,0.000

Sum of the work: 0.348 eV. Energy above the relaxed shape: 0.366 eV

COCCC(=O)OCc1ccncc1

atom,x (Å),y (Å),z (Å),x0 (Å),y0 (Å),z0 (Å),Fx (eV/Å),Fy (eV/Å),Fz (eV/Å),work (eV)
C1,2.716,0.633,1.722,2.755,0.666,1.750,0.493,2.904,0.579,0.066
O2,2.089,-0.375,1.063,2.061,-0.362,1.077,-1.732,-0.998,-0.527,0.014
C3,1.648,-1.353,1.978,1.662,-1.386,1.962,-0.944,-0.871,-1.993,0.024
C4,0.758,-2.335,1.262,0.797,-2.349,1.181,2.245,0.921,-6.010,0.281
C5,-0.524,-1.714,0.742,-0.453,-1.644,0.722,3.050,0.147,-0.332,0.117
O6,-1.196,-1.062,1.426,-1.209,-1.056,1.448,-3.190,2.150,3.787,0.069
O7,-0.686,-1.694,-0.533,-0.624,-1.750,-0.611,2.318,-1.955,-3.631,0.268
C8,-1.731,-1.003,-1.138,-1.764,-1.069,-1.136,-2.953,-3.512,0.415,0.165
C9,-1.496,0.396,-1.356,-1.496,0.385,-1.410,0.293,1.019,-1.182,0.026
C10,-0.236,0.950,-1.169,-0.279,0.994,-1.141,-1.166,2.564,0.426,0.087
C11,-0.186,2.376,-1.426,-0.131,2.345,-1.441,4.789,-1.289,1.020,0.144
N12,-1.086,3.141,-1.977,-1.087,3.106,-1.975,0.128,0.151,-0.077,-0.003
C13,-2.206,2.517,-2.279,-2.254,2.506,-2.227,-2.842,-0.967,-0.323,0.065
C14,-2.506,1.155,-1.966,-2.504,1.167,-1.966,-0.824,1.150,-0.745,0.006
H15,3.028,1.404,0.951,3.028,1.412,1.009,-0.449,-0.766,1.004,0.026
H16,3.610,0.240,2.171,3.663,0.282,2.224,0.691,0.047,0.518,0.033
H17,2.094,1.146,2.557,2.124,1.128,2.513,0.724,-0.807,-1.400,0.049
H18,1.071,-0.976,2.761,1.088,-0.962,2.793,-0.540,1.185,1.537,0.028
H19,2.475,-1.907,2.289,2.538,-1.901,2.369,1.470,-0.723,1.083,0.087
H20,0.484,-3.173,1.734,0.496,-3.173,1.828,-0.638,-2.944,2.539,0.116
H21,1.411,-2.761,0.301,1.340,-2.746,0.327,-1.722,1.128,2.258,0.099
H22,-2.544,-1.219,-0.402,-2.598,-1.169,-0.442,-0.199,0.875,-0.877,0.045
H23,-2.031,-1.593,-2.106,-1.999,-1.588,-2.062,0.857,1.206,1.672,0.054
H24,0.562,0.445,-0.625,0.542,0.447,-0.700,-0.116,0.138,-0.452,0.018
H25,0.886,2.851,-1.227,0.811,2.841,-1.240,-2.471,-0.733,-0.303,0.098
H26,-2.992,3.152,-2.762,-3.027,3.130,-2.656,0.725,-0.742,0.425,0.018
H27,-3.545,0.726,-2.242,-3.476,0.746,-2.193,2.003,0.719,0.590,0.091

Sum of the work: 2.091 eV. Energy above the relaxed shape: 2.156 eV

C[S@](=O)c1ccc(OC(F)(F)F)cc1

atom,x (Å),y (Å),z (Å),x0 (Å),y0 (Å),z0 (Å),Fx (eV/Å),Fy (eV/Å),Fz (eV/Å),work (eV)
C1,1.478,-0.771,-2.967,1.470,-0.751,-3.000,-0.389,0.128,-0.985,0.019
S2,2.239,0.539,-2.027,2.255,0.541,-2.022,1.241,-0.342,0.072,0.010
O3,3.495,-0.064,-1.469,3.493,-0.053,-1.469,-0.714,0.469,-0.298,0.003
C4,1.057,0.549,-0.722,1.040,0.534,-0.703,-0.864,-0.261,0.648,0.015
C5,1.360,-0.092,0.456,1.383,-0.069,0.498,0.754,-0.085,2.174,0.053
C6,0.435,-0.048,1.565,0.468,-0.069,1.545,1.501,-0.602,-1.809,0.049
C7,-0.785,0.543,1.337,-0.763,0.538,1.357,0.456,0.113,0.560,0.010
O8,-1.645,0.633,2.419,-1.665,0.596,2.424,-1.553,-0.880,0.377,0.033
C9,-2.508,-0.434,2.539,-2.512,-0.447,2.536,-0.316,0.489,-0.632,-0.002
F10,-3.286,-0.600,1.426,-3.273,-0.599,1.452,0.705,0.322,0.954,0.017
F11,-3.297,-0.238,3.576,-3.296,-0.218,3.572,0.085,0.356,-0.238,0.004
F12,-1.878,-1.576,2.732,-1.875,-1.601,2.730,0.333,-0.286,-0.118,0.004
C13,-1.120,1.176,0.148,-1.106,1.163,0.166,0.593,-0.499,0.184,0.009
C14,-0.191,1.167,-0.869,-0.188,1.165,-0.874,0.096,0.231,-0.845,0.002
H15,2.107,-0.898,-3.868,2.103,-0.912,-3.869,-0.211,-0.178,0.591,0.001
H16,0.483,-0.443,-3.314,0.479,-0.424,-3.307,0.315,-0.138,0.271,-0.001
H17,1.407,-1.667,-2.349,1.418,-1.652,-2.392,0.133,0.088,-0.143,0.004
H18,2.394,-0.505,0.631,2.362,-0.519,0.597,-1.310,0.352,-0.452,0.026
H19,0.713,-0.534,2.501,0.700,-0.524,2.496,-0.323,0.333,-0.259,0.004
H20,-2.074,1.635,0.062,-2.069,1.642,0.071,-0.528,0.314,-0.167,-0.001
H21,-0.431,1.636,-1.818,-0.425,1.662,-1.806,-0.003,0.077,0.117,0.002

Sum of the work: 0.264 eV. Energy above the relaxed shape: 0.266 eV

COCC(=O)O[C@H](C)CNC(C)=O

atom,x (Å),y (Å),z (Å),x0 (Å),y0 (Å),z0 (Å),Fx (eV/Å),Fy (eV/Å),Fz (eV/Å),work (eV)
C1,-3.099,2.200,-0.442,-3.072,2.237,-0.427,1.332,3.826,1.561,0.100
O2,-2.025,2.110,0.548,-2.045,2.100,0.538,-0.752,-0.359,-0.721,0.013
C3,-1.684,0.778,0.805,-1.719,0.769,0.791,-2.241,-0.533,-0.724,0.047
C4,-0.884,0.121,-0.303,-0.883,0.141,-0.307,-0.314,0.283,1.138,0.000
O5,-0.515,0.651,-1.301,-0.523,0.694,-1.315,0.250,0.848,-1.333,0.027
O6,-0.588,-1.114,0.052,-0.579,-1.119,0.035,0.628,-1.258,-0.105,0.007
C7,0.396,-1.802,-0.779,0.408,-1.803,-0.761,1.031,-0.049,1.207,0.017
C8,0.052,-3.266,-0.768,0.055,-3.271,-0.743,0.672,0.249,1.113,0.014
C9,1.821,-1.536,-0.156,1.776,-1.542,-0.145,-2.796,-0.970,1.370,0.073
N10,2.093,-0.177,-0.066,2.110,-0.138,-0.082,0.774,3.481,-2.375,0.093
C11,1.878,0.600,1.033,1.895,0.592,1.053,0.116,-1.713,1.674,0.025
C12,1.991,2.067,0.907,1.991,2.086,0.872,-0.401,1.026,-2.198,0.048
O13,1.637,0.075,2.123,1.625,0.080,2.125,-0.053,0.412,-0.533,0.001
H14,-4.003,1.778,-0.067,-3.983,1.733,-0.091,-0.555,-0.639,0.137,0.007
H15,-2.750,1.851,-1.376,-2.765,1.833,-1.392,0.066,-0.618,-0.956,0.013
H16,-3.252,3.362,-0.511,-3.268,3.300,-0.528,0.104,-2.241,-0.087,0.069
H17,-2.635,0.155,0.967,-2.608,0.147,0.950,1.229,0.598,-0.125,0.015
H18,-1.117,0.738,1.698,-1.122,0.735,1.703,0.659,-0.053,0.885,0.001
H19,0.366,-1.356,-1.747,0.364,-1.399,-1.772,-0.151,0.165,-0.784,0.006
H20,0.773,-3.856,-1.313,0.793,-3.839,-1.307,0.290,-0.052,-0.140,0.002
H21,-0.895,-3.414,-1.199,-0.923,-3.435,-1.190,-1.261,-0.265,-0.564,0.018
H22,0.016,-3.617,0.275,0.038,-3.642,0.281,0.054,0.050,-0.379,-0.001
H23,1.780,-1.880,0.887,1.789,-1.918,0.877,0.092,-0.213,-0.321,0.006
H24,2.551,-2.078,-0.687,2.531,-2.076,-0.725,0.932,-0.577,-0.755,0.004
H25,2.131,0.369,-0.964,2.128,0.373,-0.946,-0.025,-0.955,1.410,0.011
H26,2.405,2.507,1.780,2.373,2.526,1.787,0.120,0.130,0.834,0.002
H27,0.974,2.490,0.709,0.989,2.477,0.689,0.745,-0.269,0.241,0.005
H28,2.637,2.375,0.048,2.626,2.361,0.033,-0.541,-0.305,0.534,0.001

Sum of the work: 0.626 eV. Energy above the relaxed shape: 0.635 eV